Deprotonation enthalpies of CCc1nc(CO)co1, calculated (gas phase, 298.15 K, ±2 kJ/mol):

| ion formed | atom | deprotonation enthalpy (kJ/mol) |
| --- | --- | --- |
| CCc1nc(C[O-])co1 | O | 1554.0 |